Isomers (computed, isolated molecules, 298.15 K)

**C5H3ClN2O2 (±0.009 eV)**

| isomer | relative enthalpy (eV) |
| --- | --- |
| N#C[C@H]1C(=O)NC(=O)[C@H]1Cl | 0.033 |
| N#C[C@H]1C(=O)NC(=O)[C@@H]1Cl | 0.000 |

**C15H18O (±0.011 eV)**

| isomer | relative enthalpy (eV) |
| --- | --- |
| C=C(C)/C(=C\c1ccc(OC)cc1)C1CC1 | 0.029 |
| C=C(C)/C(=C/c1ccc(OC)cc1)C1CC1 | 0.000 |

**C4H4FNO (±0.007 eV)**

| isomer | relative enthalpy (eV) |
| --- | --- |
| N#CC/C(O)=C\F | 0.192 |
| N#CC/C(O)=C/F | 0.000 |

**C8H15ClOSi (±0.02 eV)**

| isomer | relative enthalpy (eV) |
| --- | --- |
| C=C(Cl)CO/C=C/[Si](C)(C)C | 0.759 |
| C[Si](C)(C)/C=C/[C@H](C=O)CCl | 0.161 |
| C[Si](C)(C)[C@H](C=O)/C=C/CCl | 0.000 |

**C16H17NS (±0.012 eV)**

| isomer | relative enthalpy (eV) |
| --- | --- |
| C=C[C@@H](C[C@@H](C=C)c1cccs1)c1ccncc1 | 0.023 |
| C=C[C@H](C[C@@H](C=C)c1cccs1)c1ccncc1 | 0.000 |

**C4H9NO2 (±0.007 eV)**

| isomer | relative enthalpy (eV) |
| --- | --- |
| N[C@H]1C[C@H](O)CO1 | 0.043 |
| N[C@H]1C[C@@H](O)CO1 | 0.000 |